Calculated interaction energies (isolated molecules, molecules kept rigid in the shapes that they have in contact, zero with the same shapes far apart, machine-learned potential, ±0.4 kJ/mol)

O=C(O)N1CC1 and methylamine (CN), H···N:

| distance (Å) | interaction energy (kJ/mol) |
| --- | --- |
| 1.30 | -17 |
| 1.50 | -53 |
| 1.70 | -60 |
| 1.90 | -56 |
| 2.10 | -48 |
| 2.40 | -36 |
| 2.70 | -25 |
| 3.20 | -14 |
| 3.70 | -8 |
| 4.70 | -3 |
| 5.70 | -1 |
| 7.70 | 0 |

thiophene (c1ccsc1) and neopentane (CC(C)(C)C), S···C:

| distance (Å) | interaction energy (kJ/mol) |
| --- | --- |
| 3.74 | -7 |
| 3.94 | -10 |
| 4.14 | -11 |
| 4.34 | -11 |
| 4.54 | -10 |
| 4.84 | -8 |
| 5.14 | -6 |
| 5.64 | -4 |
| 6.14 | -2 |
| 7.14 | -1 |
| 8.14 | 0 |
| 10.14 | 0 |

methylammonium (C[NH3+]) and methylphosphine (CP), H···P:

| distance (Å) | interaction energy (kJ/mol) |
| --- | --- |
| 1.87 | -51 |
| 2.07 | -71 |
| 2.27 | -76 |
| 2.47 | -73 |
| 2.67 | -67 |
| 2.97 | -56 |
| 3.27 | -46 |
| 3.77 | -33 |
| 4.27 | -24 |
| 5.27 | -14 |
| 6.27 | -8 |
| 8.27 | -5 |